Relaxed molecules: computed positions (Å); atoms in no particular order

atom x y z
H1 0.189 -1.156 -1.626
C2 2.366 1.011 -0.773
H3 0.015 1.448 1.109
C4 -1.552 -0.656 1.326
O5 3.186 1.425 -1.553
H6 -2.413 -1.276 1.074
H7 0.652 2.011 -1.284
H8 -1.914 0.213 1.880
C9 -1.805 0.592 -0.813
C10 0.358 0.676 0.413
H11 -0.890 -1.222 1.976
H12 -2.127 1.496 -0.293
C13 -0.367 -1.448 -0.734
C14 -0.841 -0.225 0.045
H15 -1.355 0.874 -1.765
N16 1.025 1.260 -0.734
O17 1.471 -0.747 2.083
N18 2.615 0.143 0.295
C19 1.510 -0.081 1.079
H20 -1.227 -2.039 -1.051
H21 -2.694 0.000 -1.033
H22 0.267 -2.087 -0.119
H23 3.532 -0.214 0.497

SMILES: CC(C)(C)[C@@H]1NC(=O)NC1=O

---

atom x y z
C1 -2.203 -2.791 -0.294
N2 0.296 -0.268 0.576
N3 -2.726 -2.379 -1.452
C4 -0.708 -0.925 -0.140
H5 0.584 -0.722 1.424
H6 2.067 0.794 1.963
H7 3.325 2.890 -0.413
C8 -1.237 -0.476 -1.347
C9 0.876 0.946 0.284
H10 -2.656 -0.911 -2.883
O11 0.597 1.628 -0.686
C12 -2.231 -1.242 -1.944
N13 1.828 1.371 1.176
H14 3.528 3.067 1.982
H15 -2.600 -3.713 0.111
H16 -0.834 -2.506 1.329
Si17 2.588 2.912 0.856
H18 1.603 4.001 0.867
C19 -1.209 -2.114 0.392
H20 -0.888 0.435 -1.801

SMILES: O=C(N[SiH3])Nc1ccncc1

---

atom x y z
C1 -0.622 -0.262 -0.736
H2 0.157 2.695 -2.365
H3 -0.081 -2.158 3.076
H4 1.109 -0.889 3.352
H5 -1.402 2.247 -1.621
C6 -0.053 -0.635 1.597
H7 -0.766 -0.872 -1.623
H8 1.413 -2.146 2.130
N9 -0.037 -1.068 0.306
O10 -0.640 0.383 1.921
C11 0.207 0.967 -1.077
H12 0.596 -1.803 0.048
H13 0.420 1.532 -0.173
C14 0.654 -1.517 2.592
F15 -0.829 1.159 -3.206
H16 -1.595 0.087 -0.385
C17 -0.482 1.865 -2.069
Br18 1.949 0.416 -1.768

SMILES: CC(=O)NC[C@@H](Br)CF

---

atom x y z
H1 2.127 1.879 -0.092
H2 1.841 1.003 1.435
H3 -0.392 -2.848 0.178
C4 -1.360 -1.578 -1.185
H5 -2.195 1.989 1.051
F6 2.965 0.055 0.064
H7 -1.550 0.306 1.497
H8 -1.502 -0.588 -1.590
C9 0.617 0.344 -0.206
C10 -0.469 1.359 0.036
C11 -1.457 1.213 0.915
N12 0.365 -0.936 0.419
C13 -0.478 -1.843 -0.214
H14 0.741 0.218 -1.291
H15 -0.397 2.264 -0.557
H16 -1.975 -2.376 -1.567
C17 1.907 0.909 0.351
H18 1.209 -1.370 0.755

SMILES: C=CN[C@@H](C=C)CF